**Molecules heated until they break, 1.5 ps at each temperature, calculated**

SMILES,first breaks at (K),bonds broken,pieces
O=C(NP)B1N(C(=O)NP)B(C(=O)NP)N(C(=O)NP)B(C(=O)NP)N1C(=O)NP,4000,"3 B–C, 3 B–N, 2 C=O, 4 C–N, N–H, 4 N–P and 2 P–H","CHB2N3O, PH3N, CH2NP, CH2N2, PH2N and 8 other small pieces"
PC1CCCC(P)C1,4000,"C–C, C–P and P–H","C6H11P, H2P and H"
FC(F)(F)C1COCCOC(C=CCC2CCCCC2)CO1,3200,"C–C, 2 C–H and C–O","C15H24F3O2, CO and H"
[SiH3]N=N[PH]1=N[PH2]=N[PH](N=N[SiH3])=N1,1800,"N–P, N–Si and P–H","P3SiH6N5, H4Si and N2"
O=C(O)ONC(=O)C1CCCC(C(=O)NOC(=O)O)C1,3200,"C–C, N–H and N–O",C9H12N2O5 and CH2O3
O=C(N[SiH3])C(=O)c1ccc2c(c1)C1c3ccccc3C2(C(=O)C(=O)N[SiH3])c2cc(C(=O)C(=O)N[SiH3])ccc21,4000,"2 C~C, 5 C–C, C–H, 2 C–N, N–Si and 2 Si–H","C18H12NO2Si, SiH4N, C4H2, H3N (ammonia), 4 CO (carbon monoxide) and 2 other small pieces"
N#COC(=O)c1c(C(=O)OC#N)c(C(=O)OC#N)c(C(=O)OC#N)c(C(=O)OC#N)c1C(=O)OC#N,4000,C–C and 6 C–O,"C13N2O7, 4 CNO and CO (carbon monoxide)"
CC(C)(Br)OOC1C(C(C)(C)Br)C(C(=O)O/N=N/N)C1C12CC([SiH3])(C1)C2,2500,"Br–C, C–C, N–N, N–O and O–O","C13H19BrO3Si, C3H6O, H2N, N2 (nitrogen) and Br"

| SMILES | first breaks at (K) | bonds broken | pieces |
| --- | --- | --- | --- |
| C=CONC#CS(=O)(=O)C#CNOC=C | 1000 | N–O | C6H5N2O3S and C2H3O |
| O=C(OOSSS)[SiH]1O[SiH](C=CP)O[SiH](S[SiH3])O1 | 1000 | O–O | C3H10O5PSSi4 and HS3O |
| CC(=O)Sc1ccc2c(c1)C1(C(=O)Pc3ccc([N+](=O)[O-])cc3)c3ccc(Cl)cc3C2c2cc(C=O)ccc21 | 4000 | C–C, C–H, C–P, C–S and P–H | C21H12ClOS, C6H4NO2P, C2H2O, CO and H |
| BOP1(OF)=NP(CF)(N=NBC(F)(F)F)=N[PH](c2ccc(C3CCCCC3)cc2)=N1 | 2500 | B–O, F–O and N–P | C13H18FN3O2P3, CHBF3N2 and BH2F |
| C1CC1[SiH2]C1CC1 | 3200 | C–C and C–H | C6H11Si and H |
| CC(C)(SSc1ccc2c(c1)C1c3ccccc3C2(SSC(C)(C)c2ccc(N=[N+]=[N-])cc2)c2ccccc21)c1ccc(N=[N+]=[N-])cc1 | 1800 | N=N | C38H32N4S4 and N2 (nitrogen) |
| [SiH3]N[SiH]1O[SiH2]O[SiH](N[SiH3])O1 | none up to 4000 | none | Si5H12N2O3 |
| ON/C=C/C12CC(NC34CC(/C=C/NO)(C3)C4)(C1)C2 | 2500 | N–O | C14H20N3O and HO |

| SMILES | first breaks at (K) | bonds broken | pieces |
| --- | --- | --- | --- |
| BN=NC1COC(N=NB)COC(N=NB)CO1 | 2500 | 2 B–N, C–H, 3 C–N and 2 C–O | C4H6O, C2H5BO2, BH2N2, BH2 and 2 N2 |
| C=COC(=O)[Si](C(=O)OC=C)(C(=O)OC=C)C(=O)OC=C | 2500 | C–O and C–Si | C11H12O7Si and CO |
| C1CC1C1CC(C2CC2)C1C1CC1 | 4000 | 5 C–C and C–H | C8H11, C3H4, C2H4 (ethylene) and H |
| [N-]=[N+]=NC12CC(OC(=O)C3CC34CC4C(=O)OC34CC(N=[N+]=[N-])(C3)C4)(C1)C2 | 3200 | 9 C–C, C–O and 2 N=N | C9H9NO2, C6H7O2, C2H2N and 2 N2 (nitrogen) |
| CSS[Si](SSC)(SSC)[Si](SSC)(SSC)SSC | 3200 | C–S, Si–Si, S–S and S–Si | C4H12S9Si2, CH3S, CH3 and S2 |
| CC(C)(C)BNC1CC(NBC(C)(C)C)C1NBC(C)(C)C | 4000 | 3 C–C, C–H and C–N | C10H21B2N2, C3H7BN, CH4 (methane) and 2 CH3 |
| BC12C3C4C5(F)C(C41SSS)C2(S)C35CNO | 3200 | B–C, B–H, 4 C–C, 2 C–H, C–S and N–O | C9H8BFNS4, HO and 2 H |
| O=C(OBr)C(F)(F)C(F)(F)[PH]1=NP(C(F)(F)C(F)(F)C(=O)OBr)(C(F)(F)C(F)(F)C(=O)OBr)=NP(C(F)(F)C(F)(F)C(=O)OBr)(C(F)(F)C(F)(F)C(=O)OBr)=N1 | 2500 | Br–O, 2 C–C and C–P | C11HBr3F16N3O6P3, C2F4, CBrO2, CO2 (carbon dioxide) and Br |
| O=[N+]([O-])CC1CCC1C[N+](=O)[O-] | 4000 | 3 C–C and 2 C–N | C5H8, 2 NO2 and CH2 |
| CN=Nc1c(N[SiH3])c(C=CC(C)(C)C(F)(F)F)c2c(C=CC=O)c(C(C)(C)C3CCCCC3)c(N)c(PC3CCCCC3)c2c1N=NC(C)(C)Br | 3200 | 2 C–H, 4 C–N and C–P | C28H36F3N2OPSi, C6H10, C3H5Br, CH3, 2 N2 and H |
| BNNCOONNc1ccccc1 | 1000 | O–O | C6H7N2O and CH6BN2O |
| NNNc1cc(NNN)c(NNN)s1 | 1800 | N–N | C4H10N7S and H3N2 |

SMILES,first breaks at (K),bonds broken,pieces
[SiH3]PB1NBNBN1P[SiH3],none up to 4000,none,B3P2Si2H12N3
O=C(C#CS(=O)(=O)C#CC(=O)c1ccccc1)c1ccccc1,4000,2 C–C and C–S,C11H5O3S and C7H5O
C=CC(F)(F)SNC(=O)[Si]1(PCl)O[SiH](OCC(=O)O)O[Si](C(=O)NC(=O)NOC)(c2ccccc2)O1,3200,"C–N, C–Si, O–H and P–Si","C11H14N2O9Si3, C3H4F2NS, PHCl and CO"
PC#CNNC12CC(OC3CC3)(C1)C2,3200,2 C–C and N–N,C8H12NO and C2H3NP